# Computed conformers of Cc1nc(N(C)C)[nH]c1C(Br)Br (gas phase, atoms numbered as in the SMILES, hydrogens last, ±0.1 kcal/mol)

conformer: shape | energy above the lowest (kcal/mol)
- 1: N3-C4-N5-C6 20°; N8-C9-C10-Br11 -62° | 0.00
- 2: N3-C4-N5-C6 -156°; N8-C9-C10-Br11 132° | 4.31